# Computed deprotonation enthalpies of C=CC(S)OCC=COC (gas phase, 298.15 K, machine-learned potential, ±0.5 kcal/mol)

| ion formed | atom | deprotonation enthalpy (kcal/mol) |
| --- | --- | --- |
| C=CC([S-])OCC=COC | S | 345.8 |